Computed geometry and vibrations (gas phase, Å, at the energy minimum):

O=C(c1nnsn1)[C@]12C[C@@H](CO)[C@]13CCC[C@H](F)C[C@H]3CS2, C14H18FN3O2S2

40
C14H18FN3O2S2
C 3.31 0.58 -0.79
H -1.51 1.49 -1.87
H -1.08 0.79 2.23
C 2.56 1.23 0.35
C -0.50 -2.89 0.28
H 0.24 3.27 1.25
H -1.84 2.50 -0.16
H 1.01 2.06 2.30
H -2.24 -0.90 -1.92
H -2.40 -0.57 -0.22
H -2.54 -2.88 -0.43
H -1.32 -1.59 1.82
C 0.05 0.31 0.38
H -0.34 0.73 -2.96
C 1.08 1.49 0.20
C 0.43 2.20 1.39
H 0.04 -2.55 2.33
H 0.45 -2.93 -0.25
N 4.53 0.97 -1.10
C -2.02 2.04 0.82
H -0.72 -3.91 0.61
S 0.74 2.23 -1.43
H -3.93 1.73 0.60
C -0.43 -0.18 -0.99
C -1.57 -2.48 -0.72
H 0.94 -0.38 2.20
O 3.17 1.54 1.34
C -0.35 -1.97 1.50
N 2.78 -0.46 -1.50
C -0.81 1.27 1.29
C -0.53 1.02 -1.93
C 0.62 -0.81 1.25
S 4.99 0.02 -2.32
H 1.51 -1.22 0.76
H 0.38 -0.81 -1.38
N 3.61 -0.89 -2.39
F -1.24 -3.09 -1.93
O -3.16 1.20 0.80
H -2.16 2.86 1.54
C -1.73 -0.99 -0.96

Vibrational wavenumbers, cm⁻¹: 27, 32, 43, 58, 74, 85, 105, 130, 147, 167, 180, 210, 220, 236, 252, 271, 283, 302, 320, 344, 351, 380, 390, 425, 446, 469, 492, 501, 543, 558, 577, 608, 631, 652, 682, 739, 748, 770, 796, 814, 833, 860, 872, 876, 894, 920, 929, 950, 971, 996, 1012, 1032, 1039, 1046, 1056, 1066, 1075, 1086, 1106, 1112, 1136, 1157, 1163, 1188, 1196, 1206, 1210, 1232, 1250, 1251, 1255, 1267, 1271, 1283, 1286, 1323, 1330, 1347, 1353, 1374, 1381, 1390, 1398, 1404, 1415, 1426, 1456, 1475, 1486, 1488, 1493, 1494, 1501, 1508, 1538, 1748, 3007, 3022, 3027, 3044, 3046, 3055, 3056, 3063, 3068, 3072, 3076, 3078, 3082, 3096, 3119, 3124, 3140, 3854
Zero-point energy: 199.4 kcal/mol
Entropy at 298.15 K (vibrations below 60 cm^-1 counted as 60): 611.7 J/(mol K)
Rotational constants (GHz): 0.358, 0.205, 0.167

O=C(c1oncc1Cl)[C@H]1C[C@H]2CCNC[C@H]2O1, C11H13ClN2O3

30
C11H13ClN2O3
O -2.83 -1.87 0.05
H -1.18 -0.03 1.39
H 2.74 0.66 -1.05
O 0.55 -1.87 -0.95
H 3.48 0.87 1.20
H -1.90 0.05 -1.37
H -0.41 2.70 -1.12
C -1.12 0.69 0.57
C 2.65 1.45 0.81
H 1.32 -0.22 0.83
C 0.13 1.57 0.65
C -1.61 -2.38 -0.23
O 0.04 0.71 -1.51
N 2.79 1.58 -0.63
H -2.03 1.29 0.58
H 1.24 0.74 2.30
C -0.96 0.01 -0.82
C 1.33 0.81 1.21
N -3.67 -2.89 0.47
C 1.72 2.39 -1.19
C -1.63 -3.72 -0.01
H 2.73 2.45 1.24
Cl -0.39 -4.86 -0.20
H -0.06 2.47 1.24
H 1.81 2.41 -2.27
C -2.95 -3.98 0.43
C 0.32 1.93 -0.82
H -3.39 -4.92 0.72
H 1.85 3.42 -0.83
C -0.55 -1.45 -0.70

Vibrational wavenumbers, cm⁻¹: 24, 31, 46, 101, 128, 157, 163, 178, 249, 267, 296, 304, 330, 377, 398, 414, 434, 506, 544, 606, 644, 662, 707, 715, 733, 789, 805, 824, 860, 885, 896, 916, 936, 943, 947, 975, 1001, 1021, 1033, 1059, 1071, 1105, 1120, 1151, 1158, 1175, 1190, 1194, 1234, 1251, 1256, 1271, 1305, 1319, 1340, 1354, 1362, 1366, 1368, 1382, 1405, 1408, 1418, 1476, 1486, 1495, 1498, 1502, 1510, 1623, 1764, 2979, 3023, 3024, 3034, 3034, 3059, 3070, 3084, 3094, 3099, 3118, 3265, 3501
Zero-point energy: 149.9 kcal/mol
Entropy at 298.15 K (vibrations below 60 cm^-1 counted as 60): 503.2 J/(mol K)
Rotational constants (GHz): 0.910, 0.242, 0.216

O=C(c1oncc1Cl)[C@H]1C[C@H]2CCNC[C@@H]2O1, C11H13ClN2O3

30
C11H13ClN2O3
C -4.67 1.60 -1.92
H 2.85 -1.44 3.26
H 3.41 -0.26 -0.22
O -1.37 -1.18 -2.02
H -5.71 1.78 -2.14
H 3.84 -2.19 1.30
Cl -4.50 -1.03 -2.81
C 1.33 -0.71 -0.16
C -2.67 0.73 -1.70
C -0.21 0.70 -1.05
O -2.67 2.00 -1.25
H 3.01 -1.87 -0.87
C -1.41 -0.04 -1.64
H 1.05 0.32 3.12
C 1.01 0.27 0.95
H 0.69 -1.60 -0.07
H 0.54 -1.23 2.43
C 2.77 -1.14 -0.09
C -3.92 0.42 -2.14
H -0.60 1.77 0.84
N -3.94 2.54 -1.39
H -0.15 1.69 -1.48
C -0.36 0.76 0.51
C 2.66 -0.89 2.34
N 2.92 -1.79 1.22
H -1.14 0.08 0.85
H 1.72 1.09 0.85
H 3.33 -0.01 2.33
O 0.99 0.00 -1.34
C 1.22 -0.38 2.30

Vibrational wavenumbers, cm⁻¹: 22, 32, 42, 93, 130, 164, 170, 204, 232, 265, 303, 336, 342, 370, 391, 414, 457, 483, 533, 548, 608, 618, 646, 694, 745, 774, 796, 823, 890, 896, 905, 916, 942, 944, 973, 984, 1000, 1020, 1057, 1097, 1114, 1137, 1140, 1155, 1160, 1173, 1182, 1199, 1208, 1250, 1251, 1282, 1292, 1304, 1319, 1329, 1348, 1362, 1368, 1388, 1408, 1415, 1437, 1486, 1491, 1494, 1504, 1509, 1516, 1623, 1766, 2940, 2962, 3004, 3018, 3041, 3047, 3076, 3090, 3094, 3102, 3131, 3263, 3558
Zero-point energy: 149.8 kcal/mol
Entropy at 298.15 K (vibrations below 60 cm^-1 counted as 60): 503.7 J/(mol K)
Rotational constants (GHz): 1.040, 0.202, 0.186

O=C(c1oncc1Cl)[C@H]1C[C@@H]2CCNC[C@H]2O1, C11H13ClN2O3

30
C11H13ClN2O3
H 0.29 0.57 -2.51
C -1.14 0.47 -0.85
H -1.67 -0.97 1.42
C 3.61 -2.21 0.34
H -0.94 1.90 0.73
C 2.94 -1.04 0.14
H 0.01 2.10 -1.66
O 3.39 -0.12 1.01
C 4.49 -1.92 1.40
H -1.57 0.35 2.58
H -4.52 0.69 -0.33
C -1.77 0.11 1.54
C 1.19 0.69 -0.52
C -3.50 0.31 -0.19
C -2.54 0.95 -1.19
N -3.15 0.49 1.22
N 4.37 -0.68 1.80
H -2.59 2.04 -1.12
H -3.30 1.46 1.48
C 1.89 -0.63 -0.82
C -0.83 0.82 0.59
H 1.93 1.48 -0.42
Cl 3.43 -3.69 -0.47
O 0.54 0.47 0.75
O 1.61 -1.35 -1.75
H -2.82 0.67 -2.21
C 0.09 1.02 -1.54
H -1.12 -0.63 -0.93
H -3.54 -0.77 -0.37
H 5.20 -2.58 1.88

Vibrational wavenumbers, cm⁻¹: 20, 31, 47, 81, 131, 155, 182, 202, 241, 265, 295, 334, 347, 358, 402, 426, 446, 496, 529, 559, 604, 625, 646, 693, 708, 761, 810, 816, 888, 893, 897, 913, 942, 951, 959, 973, 997, 1000, 1059, 1077, 1102, 1117, 1135, 1154, 1156, 1174, 1189, 1191, 1221, 1251, 1265, 1290, 1313, 1318, 1327, 1332, 1360, 1365, 1375, 1392, 1396, 1416, 1424, 1484, 1490, 1494, 1495, 1498, 1506, 1623, 1757, 2950, 3011, 3023, 3031, 3044, 3051, 3067, 3078, 3098, 3109, 3136, 3264, 3520
Zero-point energy: 149.7 kcal/mol
Entropy at 298.15 K (vibrations below 60 cm^-1 counted as 60): 504.6 J/(mol K)
Rotational constants (GHz): 0.885, 0.221, 0.210